Conformers of NC[C@@H]1CCN(N)C1, computed (gas phase, atoms numbered as in the SMILES, hydrogens last, from a machine-learned potential, ±0.4 kJ/mol):

| conformer | shape | ΔE (kJ/mol) |
| --- | --- | --- |
| 1 | H9-N1-C2-C3 167°; N1-C2-C3-C4 51°; C5-N6-N7-H18 -79° | 0.0 |
| 2 | H9-N1-C2-C3 64°; N1-C2-C3-C4 176°; C5-N6-N7-H18 162° | 0.3 |
| 3 | H9-N1-C2-C3 -68°; N1-C2-C3-C4 -61°; C5-N6-N7-H18 -79° | 0.5 |
| 4 | H9-N1-C2-C3 -178°; N1-C2-C3-C4 -64°; C5-N6-N7-H18 82° | 1.4 |
| 5 | H9-N1-C2-C3 176°; N1-C2-C3-C4 -180°; C5-N6-N7-H18 80° | 1.6 |